**Reaction energies (calculated, isolated molecules, 298.15 K, machine-learned potential, ±0.04 eV)**

reaction	ΔH (eV)	Gibbs energy of reaction (eV)	log10 K
CCc1cccc(C(=O)O)c1 + CS(=O)(=O)CO → CCc1cccc(C(=O)OCS(C)(=O)=O)c1 + water (O)	-0.004	0.094	-1.6
CCc1cccc(C)c1 + CS(=O)(=O)COC=O → CCc1cccc(C(=O)OCS(C)(=O)=O)c1 + methane (C)	-0.515	-0.356	6.0
ethane (CC) + Cc1cccc(C(=O)OCS(C)(=O)=O)c1 → CCc1cccc(C(=O)OCS(C)(=O)=O)c1 + methane (C)	-0.117	-0.053	0.9
CS(=O)(=O)COC(=O)c1cccc(CCCl)c1 + hydrogen chloride (Cl) → CCc1cccc(C(=O)OCS(C)(=O)=O)c1 + chlorine (ClCl)	1.233	1.187	-20.1
CCc1cccc(C(=O)OC(Cl)SC)c1 + hydrogen chloride (Cl) → CCc1cccc(C(=O)OCSC)c1 + chlorine (ClCl)	1.204	1.176	-19.9
CCc1cc(Cl)cc(C(=O)OCSC)c1 + hydrogen chloride (Cl) → CCc1cccc(C(=O)OCSC)c1 + chlorine (ClCl)	1.260	1.231	-20.8
ethane (CC) + CSCOC(=O)c1cccc(C)c1 → CCc1cccc(C(=O)OCSC)c1 + methane (C)	-0.117	-0.058	1.0
CCc1ccc(Cl)c(C(=O)OCSC)c1 + hydrogen chloride (Cl) → CCc1cccc(C(=O)OCSC)c1 + chlorine (ClCl)	1.044	1.028	-17.4
CN(C)COC(=O)c1ccc(Cl)c(C(C)(C)C)c1 + hydrogen chloride (Cl) → CN(C)COC(=O)c1cccc(C(C)(C)C)c1 + chlorine (ClCl)	1.119	1.100	-18.6
CN(C)COC(=O)c1cc(C(C)(C)C)ccc1Cl + hydrogen chloride (Cl) → CN(C)COC(=O)c1cccc(C(C)(C)C)c1 + chlorine (ClCl)	1.078	1.052	-17.8
CC(C)(C)c1cccc(C(=O)O)c1 + CN(C)CO → CN(C)COC(=O)c1cccc(C(C)(C)C)c1 + water (O)	-0.199	-0.107	1.8
CN(C)COC=O + Cc1cccc(C(C)(C)C)c1 → CN(C)COC(=O)c1cccc(C(C)(C)C)c1 + methane (C)	-0.477	-0.307	5.2
CN(CCl)COC(=O)c1cccc(C(F)(F)F)c1 + hydrogen chloride (Cl) → CN(C)COC(=O)c1cccc(C(F)(F)F)c1 + chlorine (ClCl)	1.376	1.348	-22.8
CN(C)C(Cl)OC(=O)c1cccc(C(F)(F)F)c1 + hydrogen chloride (Cl) → CN(C)COC(=O)c1cccc(C(F)(F)F)c1 + chlorine (ClCl)	1.349	1.322	-22.3
CN(C)COC(=O)c1cccc(C(F)(F)F)c1[N+](=O)[O-] + water (O) → CN(C)COC(=O)c1cccc(C(F)(F)F)c1 + nitric acid (O[N+](=O)[O-])	0.829	0.758	-12.8
CN(C)COC(=O)c1ccc(Cl)c(C(F)(F)F)c1 + hydrogen chloride (Cl) → CN(C)COC(=O)c1cccc(C(F)(F)F)c1 + chlorine (ClCl)	1.121	1.103	-18.6
CN(C)C(Cl)OC(=O)c1cccc(C(N)=O)c1 + hydrogen chloride (Cl) → CN(C)COC(=O)c1cccc(C(N)=O)c1 + chlorine (ClCl)	1.357	1.333	-22.5
CN(C)COC(=O)c1cc(C(N)=O)cc([N+](=O)[O-])c1 + water (O) → CN(C)COC(=O)c1cccc(C(N)=O)c1 + nitric acid (O[N+](=O)[O-])	1.232	1.185	-20.0
CN(CCl)COC(=O)c1cccc(C(N)=O)c1 + hydrogen chloride (Cl) → CN(C)COC(=O)c1cccc(C(N)=O)c1 + chlorine (ClCl)	1.301	1.285	-21.7
CN(C)COC(=O)c1cccc(C(=O)O)c1 + ammonia (N) → CN(C)COC(=O)c1cccc(C(N)=O)c1 + water (O)	-0.018	-0.023	0.4
CN(C)COC(=O)c1cccc(C2(Cl)CC2)c1 + hydrogen chloride (Cl) → CN(C)COC(=O)c1cccc(C2CC2)c1 + chlorine (ClCl)	1.217	1.184	-20.0
CC(C)c1cccc(C(=O)OCN(C)C)c1 → CN(C)COC(=O)c1cccc(C2CC2)c1 + hydrogen ([H][H])	1.599	1.238	-20.9
CN(C)C(Cl)OC(=O)c1cccc(C2CC2)c1 + hydrogen chloride (Cl) → CN(C)COC(=O)c1cccc(C2CC2)c1 + chlorine (ClCl)	1.341	1.306	-22.1
CN(C)COC(=O)c1ccc([N+](=O)[O-])c(C2CC2)c1 + water (O) → CN(C)COC(=O)c1cccc(C2CC2)c1 + nitric acid (O[N+](=O)[O-])	1.167	1.100	-18.6
CN(C)C(Cl)OC(=O)c1cccc(C=O)c1 + hydrogen chloride (Cl) → CN(C)COC(=O)c1cccc(C=O)c1 + chlorine (ClCl)	1.351	1.326	-22.4
COC(O)c1cccc(C(=O)OCN(C)C)c1 → CN(C)COC(=O)c1cccc(C=O)c1 + methanol (CO)	0.338	-0.201	3.4
CN(C)COC(=O)c1cc(C=O)cc([N+](=O)[O-])c1 + water (O) → CN(C)COC(=O)c1cccc(C=O)c1 + nitric acid (O[N+](=O)[O-])	1.214	1.165	-19.7
CN(C)COC(=O)c1cccc(C(O)O)c1 → CN(C)COC(=O)c1cccc(C=O)c1 + water (O)	0.136	-0.344	5.8
CN(C)COC=O + Cc1cccc(CN)c1 → CN(C)COC(=O)c1cccc(CN)c1 + methane (C)	-0.470	-0.303	5.1
CN(C)COC(=O)c1cccc(CN)c1[N+](=O)[O-] + water (O) → CN(C)COC(=O)c1cccc(CN)c1 + nitric acid (O[N+](=O)[O-])	1.059	0.977	-16.5
CN(C)COC(=O)c1cccc(CN)c1Cl + hydrogen chloride (Cl) → CN(C)COC(=O)c1cccc(CN)c1 + chlorine (ClCl)	1.054	1.030	-17.4
methylamine (CN) + Cc1cccc(C(=O)OCN(C)C)c1 → CN(C)COC(=O)c1cccc(CN)c1 + methane (C)	-0.177	-0.067	1.1
CN(C)COC(=O)c1cccc(CO)c1[N+](=O)[O-] + water (O) → CN(C)COC(=O)c1cccc(CO)c1 + nitric acid (O[N+](=O)[O-])	1.115	1.023	-17.3
CN(C)COC(=O)c1cc(Cl)cc(CO)c1 + hydrogen chloride (Cl) → CN(C)COC(=O)c1cccc(CO)c1 + chlorine (ClCl)	1.249	1.242	-21.0
CN(C)COC(=O)c1ccc(Cl)c(CO)c1 + hydrogen chloride (Cl) → CN(C)COC(=O)c1cccc(CO)c1 + chlorine (ClCl)	1.269	1.244	-21.0
methanol (CO) + Cc1cccc(C(=O)OCN(C)C)c1 → CN(C)COC(=O)c1cccc(CO)c1 + methane (C)	-0.199	-0.091	1.5
CN(C)C(Cl)OC(=O)c1cccc(S(C)(=O)=O)c1 + hydrogen chloride (Cl) → CN(C)COC(=O)c1cccc(S(C)(=O)=O)c1 + chlorine (ClCl)	1.352	1.324	-22.4
CN(C)COC(=O)c1ccc([N+](=O)[O-])c(S(C)(=O)=O)c1 + water (O) → CN(C)COC(=O)c1cccc(S(C)(=O)=O)c1 + nitric acid (O[N+](=O)[O-])	0.952	0.892	-15.1
CN(C)COC(=O)c1cccc(S(C)(=O)=O)c1Cl + hydrogen chloride (Cl) → CN(C)COC(=O)c1cccc(S(C)(=O)=O)c1 + chlorine (ClCl)	0.859	0.830	-14.0
CN(C)COC(=O)c1ccc(Cl)c(S(C)(=O)=O)c1 + hydrogen chloride (Cl) → CN(C)COC(=O)c1cccc(S(C)(=O)=O)c1 + chlorine (ClCl)	1.107	1.070	-18.1
COC(=O)c1cccc(N(C)C)c1 + carbon dioxide (O=C=O) → CN(C)c1cccc(C(=O)OCC(=O)O)c1	0.344	0.835	-14.1
Cc1cccc(N(C)C)c1 + O=COCC(=O)O → CN(C)c1cccc(C(=O)OCC(=O)O)c1 + methane (C)	-0.482	-0.329	5.6
CN(CCl)c1cccc(C(=O)OCC(=O)O)c1 + hydrogen chloride (Cl) → CN(C)c1cccc(C(=O)OCC(=O)O)c1 + chlorine (ClCl)	1.418	1.377	-23.3
CN(C)c1cccc(C(=O)OC(Cl)C(=O)O)c1 + hydrogen chloride (Cl) → CN(C)c1cccc(C(=O)OCC(=O)O)c1 + chlorine (ClCl)	1.073	1.044	-17.7
Cc1cccc(N(C)C)c1 + O=COCC(F)(F)F → CN(C)c1cccc(C(=O)OCC(F)(F)F)c1 + methane (C)	-0.506	-0.356	6.0
CN(C)c1cccc(C(=O)OCC(F)(F)F)c1Cl + hydrogen chloride (Cl) → CN(C)c1cccc(C(=O)OCC(F)(F)F)c1 + chlorine (ClCl)	0.911	0.851	-14.4
CN(C)c1cccc(C(=O)OC(Cl)C(F)(F)F)c1 + hydrogen chloride (Cl) → CN(C)c1cccc(C(=O)OCC(F)(F)F)c1 + chlorine (ClCl)	1.124	1.082	-18.3
CC(F)(F)F + COC(=O)c1cccc(N(C)C)c1 → CN(C)c1cccc(C(=O)OCC(F)(F)F)c1 + methane (C)	0.035	0.117	-2.0